# Proton affinities of CN(C)C1CCC(=O)C(C=O)C1 (calculated, isolated molecules, 298.15 K, ±0.02 eV)

ion formed: atom | proton affinity (eV)
C[NH+](C)C1CCC(=O)C(C=O)C1: N | 9.815
CN(C)C1CCC(=[OH+])C(C=O)C1: O | 8.905